# Deprotonation enthalpy by substituent (calculated, isolated molecules, 298.15 K, ±2 kJ/mol)

| substituent | molecule | product | deprotonation enthalpy (kJ/mol) |
| --- | --- | --- | --- |
| nitro | O=C(O)CC(=O)[N+](=O)[O-] | O=C(O)[CH-]C(=O)[N+](=O)[O-] | 1301.2 |
| 4-nitrophenyl | O=C(O)CC(=O)c1ccc([N+](=O)[O-])cc1 | O=C(O)[CH-]C(=O)c1ccc([N+](=O)[O-])cc1 | 1326.2 |
| difluoromethyl | O=C(O)CC(=O)C(F)F | O=C(O)[CH-]C(=O)C(F)F | 1337.4 |
| acetyl | CC(=O)C(=O)CC(=O)O | CC(=O)C(=O)[CH-]C(=O)O | 1347.5 |
| methoxycarbonyl | COC(=O)C(=O)CC(=O)O | COC(=O)C(=O)[CH-]C(=O)O | 1348.0 |
| fluoro | O=C(O)CC(=O)F | O=C(O)[CH-]C(=O)F | 1357.6 |
| 4-fluorophenyl | O=C(O)CC(=O)c1ccc(F)cc1 | O=C(O)[CH-]C(=O)c1ccc(F)cc1 | 1358.4 |
| 2-oxopropyl | CC(=O)CC(=O)CC(=O)O | CC(=O)CC(=O)[CH-]C(=O)O | 1358.8 |
| mercapto | O=C(O)CC(=O)S | O=C(O)[CH-]C(=O)S | 1360.0 |
| fluoromethyl | O=C(O)CC(=O)CF | O=C(O)[CH-]C(=O)CF | 1361.1 |
| oxiranyl | O=C(O)CC(=O)C1CO1 | O=C(O)[CH-]C(=O)C1CO1 | 1364.5 |
| 2-thienyl | O=C(O)CC(=O)c1cccs1 | O=C(O)[CH-]C(=O)c1cccs1 | 1364.8 |
| aminomethyl | NCC(=O)CC(=O)O | NCC(=O)[CH-]C(=O)O | 1370.8 |
| H | O=CCC(=O)O | O=C[CH-]C(=O)O | 1371.6 |
| methylthio | CSC(=O)CC(=O)O | CSC(=O)[CH-]C(=O)O | 1376.4 |
| cyclobutyl | O=C(O)CC(=O)C1CCC1 | O=C(O)[CH-]C(=O)C1CCC1 | 1377.3 |
| methyl | CC(=O)CC(=O)O | CC(=O)[CH-]C(=O)O | 1382.9 |
| ethyl | CCC(=O)CC(=O)O | CCC(=O)[CH-]C(=O)O | 1383.6 |
| 4-aminophenyl | Nc1ccc(C(=O)CC(=O)O)cc1 | Nc1ccc(C(=O)[CH-]C(=O)O)cc1 | 1386.2 |
| amino | NC(=O)CC(=O)O | NC(=O)[CH-]C(=O)O | 1420.4 |